**Calculated tautomers (isolated molecules, 298.15 K, from a machine-learned potential, ±2 kJ/mol)**

tautomer A	tautomer B	ΔH (A to B) (kJ/mol)	ΔG (A to B) (kJ/mol)
CC(=O)NC1CCN(C(C)(C)C)C1	CC(O)=NC1CCN(C(C)(C)C)C1	38.3	45.3
CC(=O)NC1CCN(C(C)(C)C)C1	C=C(O)NC1CCN(C(C)(C)C)C1	98.1	105.8
CC(=O)NC1CCN(C(F)(F)F)C1	C=C(O)NC1CCN(C(F)(F)F)C1	103.9	105.8
CC(=O)NC1CCN(C(F)(F)F)C1	CC(O)=NC1CCN(C(F)(F)F)C1	54.9	59.9
CC(=O)NC1CCN(C)C1	CC(O)=NC1CCN(C)C1	62.0	63.4
CC(=O)NC1CCN(C)C1	C=C(O)NC1CCN(C)C1	101.7	106.1
CC(=O)NC1CCN(C=O)C1	C=C(O)NC1CCN(C=O)C1	106.6	109.6
CC(=O)NC1CCN(C=O)C1	CC(O)=NC1CCN(C=O)C1	52.6	53.2
CC(=O)NC1CCN(CN)C1	C=C(O)NC1CCN(CN)C1	101.6	105.6
CC(=O)NC1CCN(CN)C1	CC(O)=NC1CCN(CN)C1	42.8	49.8
CC(=O)NC1CCN(CO)C1	CC(O)=NC1CCN(CO)C1	57.3	61.0
CC(=O)NC1CCN(CO)C1	C=C(O)NC1CCN(CO)C1	107.3	110.2